Bond dissociation enthalpies (computed, gas phase, 298.15 K, ±1.9 kJ/mol)

COCC=CCBr

bond: radicals formed; bond dissociation enthalpy (kJ/mol)
C-O: [CH3] (methyl radical) + [O]CC=CCBr; 352
C-O: C[O] (methoxy radical) + [CH2]C=CCBr; 291
C-C: [CH2]OC + [CH]=CCBr; 410
C-C: [CH]=CCOC + [CH2]Br; 424
C-Br: [CH2]C=CCOC + [Br] (bromine atom); 236
C-H: [CH2]OCC=CCBr + [H] (hydrogen atom); 404
C-H: CO[CH]C=CCBr + [H] (hydrogen atom); 331
C-H: COC[C]=CCBr + [H] (hydrogen atom); 459
C-H: COCC=[C]CBr + [H] (hydrogen atom); 453
C-H: COCC=C[CH]Br + [H] (hydrogen atom); 357

COCC=CCC=O

C-O: [CH3] (methyl radical) + [O]CC=CCC=O; 352
C-O: C[O] (methoxy radical) + [CH2]C=CCC=O; 296
C-C: [CH2]OC + [CH]=CCC=O; 408
C-C: [CH]=CCOC + [CH2]C=O; 393
C-C: [CH2]C=CCOC + [CH]=O (formyl radical); 288
C-H: [CH2]OCC=CCC=O + [H] (hydrogen atom); 403
C-H: CO[CH]C=CCC=O + [H] (hydrogen atom); 337
C-H: COC[C]=CCC=O + [H] (hydrogen atom); 459
C-H: COCC=[C]CC=O + [H] (hydrogen atom); 459
C-H: COCC=C[CH]C=O + [H] (hydrogen atom); 333
C-H: COCC=CC[C]=O + [H] (hydrogen atom); 373